## Reaction enthalpies from bond strengths, computed (isolated molecules, 298.15 K, bond dissociation enthalpies in kJ/mol, machine-learned potential, ±2 kJ/mol)

CSCCCCN=[N+]=[N-] + ammonia, N → CSN + CCCCN=[N+]=[N-]; broken S-C in CSCCCCN=[N+]=[N-] 306, N-H in ammonia, N 449; formed S-N in CSN 281, C-H in CCCCN=[N+]=[N-] 425; ΔH 755 - 706 = 49 kJ/mol